# Electron affinities of radicals (computed, isolated molecules, 298.15 K, ±0.03 eV)

{"radical": "O=C([N]CO)NCCc1ccccc1", "anion": "O=C([N-]CO)NCCc1ccccc1", "electron_affinity_ev": 2.872}
{"radical": "[O]CNC(=O)NCCc1ccccc1", "anion": "O=C(NC[O-])NCCc1ccccc1", "electron_affinity_ev": 2.986}
{"radical": "O=C([N]CCc1ccccc1)NCO", "anion": "O=C([N-]CCc1ccccc1)NCO", "electron_affinity_ev": 2.909}
{"radical": "CC1=C[N]C([N+](=O)[O-])=N1", "anion": "Cc1c[n-]c([N+](=O)[O-])n1", "electron_affinity_ev": 3.530}